# Effects of one substituent, computed (gas phase, 298.15 K, ±2 kJ/mol)

## Bond dissociation enthalpy

substituent	molecule	product	bond dissociation enthalpy (kJ/mol)
dihydroxyboryl	O=C(O)CCc1cccc(B(O)O)c1	[CH2]CC(=O)O + OB(O)c1c[c]ccc1	431.3
amino	Nc1cccc(CCC(=O)O)c1	Nc1c[c]ccc1 + [CH2]CC(=O)O	430.8
2-furyl	O=C(O)CCc1cccc(-c2ccco2)c1	[CH2]CC(=O)O + [c]1cccc(-c2ccco2)c1	432.0
cyanomethyl	N#CCc1cccc(CCC(=O)O)c1	N#CCc1c[c]ccc1 + [CH2]CC(=O)O	431.3
cyclopropyl	O=C(O)CCc1cccc(C2CC2)c1	[CH2]CC(=O)O + [c]1cccc(C2CC2)c1	429.7
2-thienyl	O=C(O)CCc1cccc(-c2cccs2)c1	[CH2]CC(=O)O + [c]1cccc(-c2cccs2)c1	433.1
cyano	N#Cc1cccc(CCC(=O)O)c1	N#Cc1c[c]ccc1 + [CH2]CC(=O)O	435.5
acetyl	CC(=O)c1cccc(CCC(=O)O)c1	CC(=O)c1c[c]ccc1 + [CH2]CC(=O)O	433.6
carboxy	O=C(O)CCc1cccc(C(=O)O)c1	[CH2]CC(=O)O + O=C(O)c1c[c]ccc1	434.0
methylthio	CSc1cccc(CCC(=O)O)c1	CSc1c[c]ccc1 + [CH2]CC(=O)O	432.8
H	O=C(O)CCc1ccccc1	[CH2]CC(=O)O + [c]1ccccc1	430.4
acetoxy	CC(=O)Oc1cccc(CCC(=O)O)c1	CC(=O)Oc1c[c]ccc1 + [CH2]CC(=O)O	438.7

substituent	molecule	product	bond dissociation enthalpy (kJ/mol)
dimethylamino	CN(C)CC(=O)CCCO	[CH2]N(C)C + O=[C]CCCO	321.9
4-(trifluoromethyl)phenyl	O=C(CCCO)Cc1ccc(C(F)(F)F)cc1	O=[C]CCCO + [CH2]c1ccc(C(F)(F)F)cc1	303.5
hydroxymethyl	O=C(CCO)CCCO	O=[C]CCCO + [CH2]CO	362.3
isopropenyl	C=C(C)CC(=O)CCCO	[CH2]C(=C)C + O=[C]CCCO	296.8
carboxy	O=C(O)CC(=O)CCCO	[CH2]C(=O)O + O=[C]CCCO	331.1
H	CC(=O)CCCO	[CH3] + O=[C]CCCO	357.2
acetoxy	CC(=O)OCC(=O)CCCO	[CH2]OC(C)=O + O=[C]CCCO	343.7
methylthio	CSCC(=O)CCCO	[CH2]SC + O=[C]CCCO	326.1

## Proton affinity

substituent	molecule	product	proton affinity (kJ/mol)
acetyl	CC(=O)c1cccnc1C(=O)OO	CC(=O)c1ccc[nH+]c1C(=O)OO	892.3
methylthio	CSc1cccnc1C(=O)OO	CSc1ccc[nH+]c1C(=O)OO	924.4
ethynyl	C#Cc1cccnc1C(=O)OO	C#Cc1ccc[nH+]c1C(=O)OO	904.4
H	O=C(OO)c1ccccn1	O=C(OO)c1cccc[nH+]1	902.4
methoxycarbonyl	COC(=O)c1cccnc1C(=O)OO	COC(=O)c1ccc[nH+]c1C(=O)OO	890.8
dimethylamino	CN(C)c1cccnc1C(=O)OO	CN(C)c1ccc[nH+]c1C(=O)OO	948.0
nitro	O=C(OO)c1ncccc1[N+](=O)[O-]	O=C(OO)c1[nH+]cccc1[N+](=O)[O-]	851.1
carboxy	O=C(O)c1cccnc1C(=O)OO	O=C(O)c1ccc[nH+]c1C(=O)OO	882.8